Bond dissociation enthalpies of C#CCNC(=O)NCF, computed (gas phase, 298.15 K, ±2 kJ/mol)

{"bond": "C-N", "radicals_formed": "C#C[CH2] + [NH]C(=O)NCF", "bond_dissociation_enthalpy_kj_per_mol": 329.7}
{"bond": "C-H", "radicals_formed": "C#C[CH]NC(=O)NCF + [H]", "bond_dissociation_enthalpy_kj_per_mol": 347.3}
{"bond": "C-N", "radicals_formed": "C#CCN[C]=O + [NH]CF", "bond_dissociation_enthalpy_kj_per_mol": 394.5}
{"bond": "C-N", "radicals_formed": "C#CC[NH] + O=[C]NCF", "bond_dissociation_enthalpy_kj_per_mol": 400.1}
{"bond": "C-N", "radicals_formed": "C#CCNC([NH])=O + [CH2]F", "bond_dissociation_enthalpy_kj_per_mol": 406.1}
{"bond": "C-H", "radicals_formed": "C#CCNC(=O)N[CH]F + [H]", "bond_dissociation_enthalpy_kj_per_mol": 414.2}
{"bond": "N-H", "radicals_formed": "C#CCNC(=O)[N]CF + [H]", "bond_dissociation_enthalpy_kj_per_mol": 438.3}
{"bond": "N-H", "radicals_formed": "C#CC[N]C(=O)NCF + [H]", "bond_dissociation_enthalpy_kj_per_mol": 439.9}
{"bond": "C-F", "radicals_formed": "C#CCNC(=O)N[CH2] + [F]", "bond_dissociation_enthalpy_kj_per_mol": 462.3}
{"bond": "C-C", "radicals_formed": "[C]#C + [CH2]NC(=O)NCF", "bond_dissociation_enthalpy_kj_per_mol": 489.6}
{"bond": "C-H", "radicals_formed": "[C]#CCNC(=O)NCF + [H]", "bond_dissociation_enthalpy_kj_per_mol": 559.0}